Reaction energies (calculated, gas phase, 298.15 K, ±0.5 kcal/mol):

reaction: type; ΔH (kcal/mol); Gibbs energy of reaction (kcal/mol)
OC1CCCC(F)O1 ⇌ O=C1CCCC(F)O1 + [H][H] (hydrogen): loss of hydrogen from the alcohol; 9.1; 0.0
OC1CCCC(F)O1 + ClCl (chlorine) ⇌ OC1CCC(Cl)C(F)O1 + Cl (hydrogen chloride): chlorination of a saturated carbon; -28.7; -28.1
OC1CCCC(S)O1 ⇌ O=C1CCCC(S)O1 + [H][H] (hydrogen): loss of hydrogen from the alcohol; 9.1; -0.3
OC1CCCC(S)O1 ⇌ SC1CCC=CO1 + O (water): loss of water; 13.9; 2.3
OC1CCCCO1 ⇌ O=C1CCCCO1 + [H][H] (hydrogen): loss of hydrogen from the alcohol; 8.6; -0.8
OC1CCCCO1 + ClCl (chlorine) ⇌ OC1CC(Cl)CCO1 + Cl (hydrogen chloride): chlorination of a saturated carbon; -31.7; -31.2
SC1CCCC(Br)O1 ⇌ SC1CCC=CO1 + Br (hydrogen bromide): loss of hydrogen bromide; 16.2; 5.3
SC1CCCC(Br)O1 + N (ammonia) ⇌ NC1CCCC(S)O1 + Br (hydrogen bromide): exchange of bromine for amino; -0.1; 0.6